Relaxed molecules: calculated positions (Å); atoms in no particular order

31
C14H15NO
C -3.476 -1.425 -1.012
C 2.180 2.048 -0.973
C 1.847 0.842 1.886
H 2.554 2.740 -1.709
H 1.478 2.412 -0.240
H 3.367 0.472 -1.731
H -3.572 -0.239 -4.054
C 2.637 0.796 -1.002
H 2.600 3.355 3.744
H -0.556 -2.846 1.429
H 1.407 -1.735 2.124
C 1.301 0.019 0.802
H 0.283 -0.738 -1.506
C -1.676 -0.534 -2.326
H 2.419 1.985 4.840
H -4.817 -0.870 -3.151
H -2.925 -2.303 0.854
C -0.285 -1.933 0.908
C -0.773 -0.904 -1.341
C 2.834 2.301 3.885
C -2.567 -1.800 -0.036
C 2.289 1.500 2.794
N -3.957 -0.349 -3.131
C -1.201 -1.529 -0.165
H -1.318 -0.053 -3.228
H 0.470 0.549 0.329
H -4.530 -1.632 -0.879
O 2.295 -0.244 -0.200
C -3.041 -0.781 -2.172
H 3.915 2.194 3.933
C 0.821 -1.301 1.325

Bonds of each atom but hydrogen, with their lengths:
C1: C21 1.385, H27 1.082, C29 1.396
C2: H4 1.077, H5 1.078, C8 1.333
C3: C12 1.466, C22 1.205
C8: C2 1.333, H6 1.081, O28 1.357
C12: C3 1.466, H26 1.093, O28 1.436, C31 1.499
C14: C19 1.387, H25 1.083, C29 1.396
C18: H10 1.086, C24 1.468, C31 1.340
C19: H13 1.082, C14 1.387, C24 1.399
C20: H9 1.089, H15 1.088, C22 1.459, H30 1.087
C21: C1 1.385, H17 1.083, C24 1.399
C22: C3 1.205, C20 1.459
N23: H7 1.006, H16 1.006, C29 1.395
C24: C18 1.468, C19 1.399, C21 1.399
O28: C8 1.357, C12 1.436
C29: C1 1.396, C14 1.396, N23 1.395
C31: H11 1.082, C12 1.499, C18 1.340

Double bonds: C2=C8, C18=C31
Triple bond: C3#C22
Aromatic bonds: C1:C21, C1:C29, C14:C19, C14:C29, C19:C24, C21:C24

C12 [C@H]: H26, C3, C31 anticlockwise seen from O28
C31=C18 Z: C12 and C24 on the same side

SMILES: C=CO[C@H](C#CC)/C=C\c1ccc(N)cc1

Atoms in the order of the SMILES: C2, C8, O28, C12, C3, C22, C20, C31, C18, C24, C19, C14, C29, N23, C1, C21


23
C8H12O2Si
H 2.502 -0.519 2.462
C -1.068 1.861 -0.916
H -1.211 -0.897 0.853
C -2.198 1.834 -0.495
H -1.500 -2.626 1.460
H 1.740 -1.716 -0.903
H -4.282 1.784 -0.801
O 0.809 -0.027 -0.153
H 0.312 2.182 -2.483
H -3.720 0.895 0.614
C 0.989 0.532 -1.358
C -0.837 -1.898 1.017
H 3.596 -2.370 1.364
H 0.760 -3.247 0.847
H -3.769 2.658 0.644
C -3.564 1.792 0.017
H 0.902 2.586 -0.876
H 3.851 -0.129 0.495
C 1.410 -1.323 0.062
O 1.645 0.056 -2.246
C 0.405 -2.237 0.675
Si 2.931 -1.067 1.164
C 0.294 1.877 -1.440

Bonds of each atom but hydrogen, with their lengths:
C2: C4 1.206, C23 1.459
C4: C2 1.206, C16 1.459
O8: C11 1.340, C19 1.445
C11: O8 1.340, O20 1.202, C23 1.516
C12: H3 1.081, H5 1.080, C21 1.332
C16: C4 1.459, H7 1.088, H10 1.089, H15 1.089
C19: H6 1.093, O8 1.445, C21 1.490, Si22 1.896
O20: C11 1.202
C21: C12 1.332, H14 1.084, C19 1.490
Si22: H1 1.473, H13 1.476, H18 1.474, C19 1.896
C23: C2 1.459, H9 1.087, C11 1.516, H17 1.091

Double bonds: C11=O20, C12=C21
Triple bond: C2#C4

C19 [C@H]: H6, Si22, O8 anticlockwise seen from C21

SMILES: C=C[C@H]([SiH3])OC(=O)CC#CC

Atoms in the order of the SMILES: C12, C21, C19, Si22, O8, C11, O20, C23, C2, C4, C16


18
C6H6N2O4
O -1.008 -0.413 0.185
C 0.966 -1.786 -0.099
C -0.565 0.611 0.921
O 0.458 2.986 -2.378
N 0.282 2.273 -1.403
O 0.177 0.528 1.860
N 1.881 -4.208 0.277
H -2.006 2.253 1.117
H -1.099 -2.418 0.066
C 1.499 -3.131 0.103
H -1.250 3.599 -0.802
C -0.430 -1.686 0.506
C -1.194 1.898 0.496
C -0.810 2.657 -0.521
H 1.629 -1.061 0.368
H 0.926 -1.570 -1.165
H -0.395 -1.813 1.585
O 0.942 1.283 -1.117

Bonds of each atom but hydrogen, with their lengths:
O1: C3 1.337, C12 1.434
C2: C10 1.461, C12 1.525, H15 1.088, H16 1.088
C3: O1 1.337, O6 1.200, C13 1.494
O4: N5 1.221
N5: O4 1.221, C14 1.455, O18 1.224
O6: C3 1.200
N7: C10 1.156
C10: C2 1.461, N7 1.156
C12: O1 1.434, C2 1.525, H9 1.085, H17 1.087
C13: C3 1.494, H8 1.082, C14 1.326
C14: N5 1.455, H11 1.077, C13 1.326
O18: N5 1.224

Double bonds: C3=O6, O4=N5, C13=C14
Triple bond: N7#C10

C13=C14 Z: C3 and N5 on the same side

SMILES: N#CCCOC(=O)/C=C\[N+](=O)[O-]

Atoms in the order of the SMILES: N7, C10, C2, C12, O1, C3, O6, C13, C14, N5, O4, O18


16
C4H8O4
H 1.048 2.432 -1.496
O -1.100 -1.796 -1.249
H 1.679 -0.064 0.736
C -0.391 -0.662 0.642
C 0.853 0.619 -1.117
C 0.972 -0.399 -0.019
H -0.680 -1.269 -1.949
O 1.187 1.861 -0.729
C -0.825 0.441 1.583
H -0.326 -1.616 1.172
O -1.432 -0.739 -0.319
H -0.117 0.528 2.404
H 1.334 -1.318 -0.471
H -0.872 1.396 1.064
H -1.808 0.215 1.990
O 0.478 0.373 -2.237

Bonds of each atom but hydrogen, with their lengths:
O2: H7 0.972, O11 1.447
C4: C6 1.537, C9 1.513, H10 1.093, O11 1.419
C5: C6 1.502, O8 1.343, O16 1.206
C6: H3 1.087, C4 1.537, C5 1.502, H13 1.086
O8: H1 0.966, C5 1.343
C9: C4 1.513, H12 1.088, H14 1.088, H15 1.088
O11: O2 1.447, C4 1.419
O16: C5 1.206

Double bond: C5=O16

C4 [C@H]: H10, C6, O11 anticlockwise seen from C9

SMILES: C[C@H](CC(=O)O)OO

Atoms in the order of the SMILES: C9, C4, C6, C5, O16, O8, O11, O2


14
C4H4F3NO2
O -0.473 1.518 0.166
F -2.364 0.775 1.079
H 1.327 -2.525 0.315
H 1.707 -0.039 0.500
H 0.715 -0.126 -2.254
C 0.985 -1.876 -0.503
F -1.370 2.524 1.847
C -0.209 0.336 -0.545
C -1.175 1.344 1.301
N 0.881 0.463 -1.442
C 1.050 -0.412 -0.271
F -0.536 0.567 2.181
O 0.559 -2.339 -1.538
H -1.095 -0.212 -0.839

Bonds of each atom but hydrogen, with their lengths:
O1: C8 1.404, C9 1.346
F2: C9 1.337
C6: H3 1.099, C11 1.484, O13 1.211
F7: C9 1.315
C8: O1 1.404, N10 1.417, C11 1.490, H14 1.082
C9: O1 1.346, F2 1.337, F7 1.315, F12 1.337
N10: H5 1.017, C8 1.417, C11 1.472
C11: H4 1.079, C6 1.484, C8 1.490, N10 1.472
F12: C9 1.337
O13: C6 1.211

Double bond: C6=O13

SMILES: O=C[C@H]1N[C@@H]1OC(F)(F)F

Atoms in the order of the SMILES: O13, C6, C11, N10, C8, O1, C9, F7, F12, F2


30
C9H18NOP
H 2.750 1.523 -0.004
H -3.340 1.718 -2.195
H 2.176 -1.654 1.911
H 1.684 1.113 -1.358
H -2.385 2.879 -1.275
H 0.595 -1.134 -1.465
H 3.502 -1.345 0.793
H -2.763 -1.021 -2.217
H -3.364 1.663 -0.419
H 1.023 1.152 1.625
C 1.662 -0.338 0.255
H 0.551 -2.181 -0.032
C -2.741 1.849 -1.294
C 2.646 -0.888 1.292
H -0.127 -0.903 2.761
C 1.167 -1.492 -0.610
C -1.484 0.134 1.481
H 2.022 -2.046 -0.999
H -0.854 2.012 0.577
H -1.588 -1.725 -1.109
P -1.313 0.694 -1.363
H -2.997 -0.859 -0.462
O -2.617 0.051 1.881
H 3.208 0.250 -1.135
N -0.319 -0.483 1.865
H 3.018 -0.095 1.943
C 2.366 0.702 -0.612
C 0.548 0.366 1.027
C -2.257 -0.881 -1.262
C -0.765 0.940 0.395

Bonds of each atom but hydrogen, with their lengths:
C11: C14 1.532, C16 1.525, C27 1.526, C28 1.527
C13: H2 1.090, H5 1.090, H9 1.090, P21 1.838
C14: H3 1.091, H7 1.091, C11 1.532, H26 1.091
C16: H6 1.089, C11 1.525, H12 1.090, H18 1.091
C17: O23 1.204, N25 1.373, C30 1.532
P21: C13 1.838, C29 1.839, C30 1.858
O23: C17 1.204
N25: H15 1.008, C17 1.373, C28 1.475
C27: H1 1.091, H4 1.091, C11 1.526, H24 1.089
C28: H10 1.096, C11 1.527, N25 1.475, C30 1.566
C29: H8 1.090, H20 1.088, P21 1.839, H22 1.090
C30: C17 1.532, H19 1.091, P21 1.858, C28 1.566

Double bond: C17=O23

SMILES: CP(C)[C@H]1C(=O)N[C@H]1C(C)(C)C

Atoms in the order of the SMILES: C29, P21, C13, C30, C17, O23, N25, C28, C11, C16, C14, C27


21
C6H12O3
C 0.493 -0.365 0.193
C -1.582 -1.155 -0.335
H -1.380 0.330 -1.894
H -0.037 2.060 -0.907
O -0.852 -0.457 0.665
C -0.946 -0.629 -1.604
H 2.057 1.051 0.135
C 1.068 0.984 0.590
C 0.221 2.167 0.153
H 0.794 3.085 0.258
H -0.997 -1.323 -2.440
H 2.320 -1.480 0.283
C 1.322 -1.522 0.712
O 0.415 -0.464 -1.229
H 0.863 -2.467 0.426
H 1.393 -1.474 1.797
H -2.634 -0.904 -0.227
O -0.941 2.331 0.946
H -1.327 1.454 1.036
H 1.196 1.015 1.674
H -1.446 -2.234 -0.232

Bonds of each atom but hydrogen, with their lengths:
C1: O5 1.428, C8 1.519, C13 1.515, O14 1.428
C2: O5 1.421, C6 1.514, H17 1.087, H21 1.092
O5: C1 1.428, C2 1.421
C6: C2 1.514, H3 1.092, H11 1.088, O14 1.421
C8: C1 1.519, H7 1.091, C9 1.519, H20 1.092
C9: H4 1.096, C8 1.519, H10 1.087, O18 1.416
C13: C1 1.515, H12 1.087, H15 1.089, H16 1.088
O14: C1 1.428, C6 1.421
O18: C9 1.416, H19 0.962

SMILES: CC1(CCO)OCCO1

Atoms in the order of the SMILES: C13, C1, C8, C9, O18, O14, C6, C2, O5


29
C10H15BO3
H 2.779 -2.658 -0.938
H -2.090 3.801 3.083
O 3.034 0.182 0.173
H 0.166 2.929 -0.609
C -1.113 1.831 0.699
B 2.200 -0.906 0.159
H 3.437 0.352 -0.677
H -1.296 -2.099 -2.057
C -0.290 1.969 -0.416
H -1.945 -1.425 0.333
C 0.662 -2.507 -1.268
O -1.272 2.947 1.463
O 1.566 -1.220 1.322
H 2.336 -1.359 -2.010
H 1.755 -0.576 2.009
H 0.743 -3.377 -1.923
H 0.566 1.008 -2.119
H 0.299 -2.866 -0.304
C 2.039 -1.863 -1.085
C -2.093 2.826 2.607
C -0.371 -1.550 -1.873
H -0.008 -1.208 -2.845
H -1.698 2.081 3.301
C -0.658 -0.358 -1.003
H -2.362 0.471 1.818
C -1.480 -0.472 0.112
C -1.716 0.604 0.964
C -0.072 0.885 -1.253
H -3.116 2.558 2.335

Bonds of each atom but hydrogen, with their lengths:
O3: B6 1.371, H7 0.956
C5: C9 1.393, O12 1.362, C27 1.393
B6: O3 1.371, O13 1.361, C19 1.578
C9: H4 1.080, C5 1.393, C28 1.387
C11: H16 1.092, H18 1.091, C19 1.531, C21 1.533
O12: C5 1.362, C20 1.413
O13: B6 1.361, H15 0.960
C19: H1 1.096, B6 1.578, C11 1.531, H14 1.094
C20: H2 1.085, O12 1.413, H23 1.092, H29 1.092
C21: H8 1.091, C11 1.533, H22 1.092, C24 1.503
C24: C21 1.503, C26 1.390, C28 1.397
C26: H10 1.083, C24 1.390, C27 1.393
C27: C5 1.393, H25 1.079, C26 1.393
C28: C9 1.387, H17 1.083, C24 1.397

Aromatic bonds: C5:C9, C5:C27, C9:C28, C24:C26, C24:C28, C26:C27

SMILES: COc1ccc(CCCB(O)O)cc1

Atoms in the order of the SMILES: C20, O12, C5, C27, C26, C24, C21, C11, C19, B6, O3, O13, C28, C9